Dissociation curves, computed (gas phase, molecules kept rigid in the shapes that they have in contact, zero with the same shapes far apart, from a machine-learned potential, ±0.1 kcal/mol)

**C[C@@H](Cl)C(N)=O and C=O, H···O**

distance (Å): interaction energy (kcal/mol)
- 1.56: -2.7
- 1.76: -7.3
- 1.96: -8.3
- 2.16: -7.8
- 2.36: -6.8
- 2.66: -5.1
- 2.96: -3.8
- 3.46: -2.4
- 3.96: -1.5
- 4.96: -0.7
- 5.96: -0.4
- 7.96: -0.2

**ClC[C@@H]1C=CC1 and O=c1cccc[nH]1, Cl···H**

- 1.98: -4.2
- 2.18: -7.9
- 2.38: -8.7
- 2.58: -8.3
- 2.78: -7.4
- 3.08: -5.9
- 3.38: -4.6
- 3.88: -3.0
- 4.38: -2.0
- 5.38: -1.0
- 6.38: -0.5
- 8.38: -0.2

**C=C/C=N/N and CC(=O)O, N···H**

- 1.41: -2.7
- 1.61: -9.4
- 1.81: -10.9
- 2.01: -10.2
- 2.21: -8.7
- 2.51: -6.4
- 2.81: -4.5
- 3.31: -2.5
- 3.81: -1.5
- 4.81: -0.6
- 5.81: -0.2
- 7.81: -0.1

**C=CCN=C=S and CC(C)=O, S···C**

- 3.32: -5.3
- 3.52: -6.9
- 3.72: -7.3
- 3.92: -7.1
- 4.12: -6.5
- 4.42: -5.4
- 4.72: -4.4
- 5.22: -3.0
- 5.72: -2.0
- 6.72: -1.0
- 7.72: -0.5
- 9.72: -0.2

**C[SiH2]F and COC=O, Si···O**

- 2.84: -1.7
- 3.04: -3.7
- 3.24: -4.1
- 3.44: -3.9
- 3.64: -3.4
- 3.94: -2.6
- 4.24: -2.0
- 4.74: -1.2
- 5.24: -0.8
- 6.24: -0.4
- 7.24: -0.2
- 9.24: -0.1

**CC#CS and CBr, S···Br**

- 3.55: -2.0
- 3.75: -3.4
- 3.95: -3.8
- 4.15: -3.6
- 4.35: -3.2
- 4.65: -2.4
- 4.95: -1.8
- 5.45: -1.1
- 5.95: -0.6
- 6.95: -0.2
- 7.95: -0.1
- 9.95: 0.0